Heart of single atoms of H, H20, calculated:

Start (Å):
H (-0.01, 1.23, 0.01); H (0.56, 2.09, 0.09); H (1.40, 2.64, 0.05); H (2.53, 2.59, -0.11); H (3.29, 1.85, 0.02); H (3.56, 1.03, 0.14); H (3.22, -0.24, 0.10); H (2.66, -1.08, -0.02); H (1.81, -1.75, -0.01); H (1.05, -2.48, -0.05); H (0.26, -3.45, -0.05); H (-0.92, -2.46, 0.02); H (-1.78, -1.81, 0.01); H (-2.68, -0.99, 0.01); H (-3.29, -0.16, -0.06); H (-3.61, 0.76, -0.08); H (-3.31, 1.89, 0.03); H (-2.53, 2.59, -0.02); H (-1.51, 2.64, -0.06); H (-0.54, 2.04, -0.07)

Relaxed: 10 H2 (hydrogen)
Energy released: 14.9 eV, ±2%

Relaxed positions (Å):
H (-2.27, 1.61, -0.26); H (1.11, 1.19, 0.27); H (4.22, 3.86, 0.16); H (4.18, 4.60, 0.06); H (6.15, 1.65, -0.02); H (6.59, 1.05, -0.03); H (4.20, -0.81, 0.09); H (3.80, -1.44, 0.13); H (2.97, -4.67, -0.37); H (2.47, -4.22, -0.07); H (0.54, 1.27, 0.74); H (-1.32, -3.83, 0.08); H (-1.39, -3.47, 0.73); H (-4.03, -2.16, 0.06); H (-4.68, -1.81, 0.04); H (-5.64, 1.19, 0.16); H (-6.14, 1.57, -0.23); H (-4.23, 4.91, -0.71); H (-3.89, 5.54, -0.49); H (-2.48, 0.91, -0.38)


Ladder of single atoms of H, Na and O, Na7H5O5:

Start (Å):
H (0.06, 0.05, -0.05); O (0.04, 1.59, 0.04); Na (-0.04, 3.17, -0.07); Na (-0.14, 4.90, -0.05); O (-0.01, 6.46, -0.11); H (0.05, 8.09, -0.08); H (0.03, 9.66, -0.02); Na (3.46, -0.04, 0.03); Na (3.36, 1.65, 0.01); O (3.38, 3.19, -0.04); Na (3.40, 4.93, 0.05); H (3.38, 6.53, -0.05); O (3.31, 8.04, -0.05); Na (3.52, 9.70, -0.11); O (1.72, 1.71, -0.03); H (1.74, 4.98, -0.02); Na (1.79, 8.23, 0.04)

Relaxed: Na7H5O5
Energy released: 796 kcal/mol, ±2%